## Deprotonation enthalpies (computed, isolated molecules, 298.15 K, from a machine-learned potential, ±0.6 kcal/mol)

### C#Cc1cccc(C=CCC(F)(F)F)c1

ion formed: atom; deprotonation enthalpy (kcal/mol)
- [C-]#Cc1cccc(C=CCC(F)(F)F)c1: C; 367.2

### COC(=O)c1cnc(NC(C)=O)nc1

- COC(=O)c1cnc([N-]C(C)=O)nc1: N; 341.4
- [CH2-]C(=O)Nc1ncc(C(=O)OC)cn1: C; 360.1

### O=C(CF)CCF

- O=C([CH-]CF)CF: C; 349.9
- O=C([CH-]F)CCF: C; 358.8

### NCC1C(=O)NC1c1ccco1

- NCC1C(=O)[N-]C1c1ccco1: N; 350.5
- NC[C-]1C(=O)NC1c1ccco1: C; 367.2
- [NH-]CC1C(=O)NC1c1ccco1: N; 385.3

### C[Si](C)(CNC(=O)Nc1conn1)n1cnnn1

- C[Si](C)(C[N-]C(=O)Nc1conn1)n1cnnn1: N; 330.2

### C=COCCC(C)=O

- C=COC[CH-]C(C)=O: C; 355.8
- C=COCCC([CH2-])=O: C; 362.7

### SCC=CC1CCC1

- [S-]CC=CC1CCC1: S; 352.6

### COC(=O)C1CCC1c1ccc(N)cc1

- COC(=O)C1CCC1c1ccc([NH-])cc1: N; 363.1
- COC(=O)[C-]1CCC1c1ccc(N)cc1: C; 370.3